Conformers of CC#C[C@@H]1N[C@H]1C(C)C, computed (isolated molecules, atoms numbered as in the SMILES, hydrogens last, machine-learned potential, ±0.4 kJ/mol)

conformer: shape, ΔE (kJ/mol)
1: N5-C6-C7-C8 157°, 0.00
2: N5-C6-C7-C8 47°, 3.95
3: N5-C6-C7-C8 41°, 4.04
4: N5-C6-C7-C8 -77°, 8.45
5: N5-C6-C7-C8 166°, 13.91